# Conformers (calculated, gas phase, atoms numbered as in the SMILES, hydrogens last, from a machine-learned potential, ±0.4 kJ/mol)

## C=C[C@@H]1C[C@H]1/C=C\CC

| conformer | shape | ΔE (kJ/mol) |
| --- | --- | --- |
| 1 | C1-C2-C3-C4 -15°; C4-C5-C6-C7 -147°; C6-C7-C8-C9 119° | 0.00 |
| 2 | C1-C2-C3-C4 -17°; C4-C5-C6-C7 -149°; C6-C7-C8-C9 115° | 0.03 |
| 3 | C1-C2-C3-C4 88°; C4-C5-C6-C7 -148°; C6-C7-C8-C9 -102° | 1.78 |
| 4 | C1-C2-C3-C4 90°; C4-C5-C6-C7 128°; C6-C7-C8-C9 -117° | 5.79 |

## C=C[C@@H]1C[C@@H]1/C=C/CF

| conformer | shape | ΔE (kJ/mol) |
| --- | --- | --- |
| 1 | C1-C2-C3-C4 -21°; C4-C5-C6-C7 143°; C6-C7-C8-F9 -118° | 0.00 |
| 2 | C1-C2-C3-C4 -143°; C4-C5-C6-C7 24°; C6-C7-C8-F9 -1° | 2.90 |
| 3 | C1-C2-C3-C4 -15°; C4-C5-C6-C7 8°; C6-C7-C8-F9 -122° | 5.39 |
| 4 | C1-C2-C3-C4 -147°; C4-C5-C6-C7 -117°; C6-C7-C8-F9 0° | 7.44 |
| 5 | C1-C2-C3-C4 -13°; C4-C5-C6-C7 19°; C6-C7-C8-F9 0° | 7.56 |

## C=C[C@@H]1C[C@H]1/C=C/CF

| conformer | shape | ΔE (kJ/mol) |
| --- | --- | --- |
| 1 | C1-C2-C3-C4 -14°; C4-C5-C6-C7 -10°; C6-C7-C8-F9 121° | 0.00 |
| 2 | C1-C2-C3-C4 87°; C4-C5-C6-C7 -19°; C6-C7-C8-F9 -118° | 0.95 |
| 3 | C1-C2-C3-C4 -15°; C4-C5-C6-C7 22°; C6-C7-C8-F9 119° | 0.97 |
| 4 | C1-C2-C3-C4 -17°; C4-C5-C6-C7 91°; C6-C7-C8-F9 119° | 1.05 |
| 5 | C1-C2-C3-C4 92°; C4-C5-C6-C7 89°; C6-C7-C8-F9 -120° | 2.40 |

## C=C[C@@H]1C[C@@H]1/C=C/NC(C)=O

| conformer | shape | ΔE (kJ/mol) |
| --- | --- | --- |
| 1 | C1-C2-C3-C4 -18°; C4-C5-C6-C7 144°; C6-C7-N8-C9 180°; C7-N8-C9-C10 179° | 0.00 |
| 2 | C1-C2-C3-C4 -20°; C4-C5-C6-C7 144°; C6-C7-N8-C9 -178°; C7-N8-C9-C10 177° | 0.24 |
| 3 | C1-C2-C3-C4 -10°; C4-C5-C6-C7 22°; C6-C7-N8-C9 -179°; C7-N8-C9-C10 -1° | 8.95 |
| 4 | C1-C2-C3-C4 119°; C4-C5-C6-C7 145°; C6-C7-N8-C9 -180°; C7-N8-C9-C10 0° | 12.26 |

## C=C[C@@H]1C[C@@H]1/C=C\NC(C)=O

| conformer | shape | ΔE (kJ/mol) |
| --- | --- | --- |
| 1 | C1-C2-C3-C4 -143°; C4-C5-C6-C7 -136°; C6-C7-N8-C9 179°; C7-N8-C9-C10 -174° | 0.00 |
| 2 | C1-C2-C3-C4 -146°; C4-C5-C6-C7 56°; C6-C7-N8-C9 -179°; C7-N8-C9-C10 178° | 3.01 |
| 3 | C1-C2-C3-C4 -146°; C4-C5-C6-C7 58°; C6-C7-N8-C9 -180°; C7-N8-C9-C10 -178° | 3.08 |
| 4 | C1-C2-C3-C4 -14°; C4-C5-C6-C7 62°; C6-C7-N8-C9 179°; C7-N8-C9-C10 -179° | 9.12 |
| 5 | C1-C2-C3-C4 -22°; C4-C5-C6-C7 -146°; C6-C7-N8-C9 180°; C7-N8-C9-C10 -177° | 10.27 |

## C=C[C@@H]1C[C@H]1/C=C/NC(C)=O

| conformer | shape | ΔE (kJ/mol) |
| --- | --- | --- |
| 1 | C1-C2-C3-C4 -13°; C4-C5-C6-C7 -20°; C6-C7-N8-C9 -179°; C7-N8-C9-C10 180° | 0.00 |
| 2 | C1-C2-C3-C4 -9°; C4-C5-C6-C7 -21°; C6-C7-N8-C9 179°; C7-N8-C9-C10 -177° | 0.04 |
| 3 | C1-C2-C3-C4 -146°; C4-C5-C6-C7 -26°; C6-C7-N8-C9 179°; C7-N8-C9-C10 0° | 1.48 |
| 4 | C1-C2-C3-C4 -17°; C4-C5-C6-C7 96°; C6-C7-N8-C9 180°; C7-N8-C9-C10 177° | 1.49 |
| 5 | C1-C2-C3-C4 91°; C4-C5-C6-C7 98°; C6-C7-N8-C9 178°; C7-N8-C9-C10 178° | 2.28 |